Computed deprotonation enthalpies (isolated molecules, 298.15 K, from a machine-learned potential, ±1.8 kJ/mol):

**CP(C)NC(N)=S**

| ion formed | atom | deprotonation enthalpy (kJ/mol) |
| --- | --- | --- |
| CP(C)[N-]C(N)=S | N | 1433.1 |
| CP(C)NC([NH-])=S | N | 1446.4 |

**NCc1ccc(S)nc1**

| ion formed | atom | deprotonation enthalpy (kJ/mol) |
| --- | --- | --- |
| NCc1ccc([S-])nc1 | S | 1417.2 |
| [NH-]Cc1ccc(S)nc1 | N | 1602.4 |

**CCC(N)CS**

| ion formed | atom | deprotonation enthalpy (kJ/mol) |
| --- | --- | --- |
| CCC(N)C[S-] | S | 1462.4 |

**CC(CS)[N+](=O)[O-]**

| ion formed | atom | deprotonation enthalpy (kJ/mol) |
| --- | --- | --- |
| CC(C[S-])[N+](=O)[O-] | S | 1423.4 |
| C[C-](CS)[N+](=O)[O-] | C | 1454.3 |